**Conformers, calculated (gas phase, atoms numbered as in the SMILES, hydrogens last, machine-learned potential, ±0.004 eV)**

CC(=O)N(CCO)c1conn1:

conformer: shape | ΔE (eV)
- 1: C1-C2-N4-C5 4°; C2-N4-C5-C6 98°; N4-C5-C6-O7 -66°; C5-C6-O7-H20 167°; C2-N4-C8-C9 2° | 0.000
- 2: C1-C2-N4-C5 0°; C2-N4-C5-C6 -92°; N4-C5-C6-O7 -55°; C5-C6-O7-H20 -44°; C2-N4-C8-C9 -3°; hydrogen bond O7-H···N12 2.26 Å | 0.057
- 3: C1-C2-N4-C5 2°; C2-N4-C5-C6 95°; N4-C5-C6-O7 -178°; C5-C6-O7-H20 -78°; C2-N4-C8-C9 4° | 0.066
- 4: C1-C2-N4-C5 -4°; C2-N4-C5-C6 97°; N4-C5-C6-O7 93°; C5-C6-O7-H20 -41°; C2-N4-C8-C9 14°; hydrogen bond O7-H···N12 2.03 Å | 0.087
- 5: C1-C2-N4-C5 -2°; C2-N4-C5-C6 -95°; N4-C5-C6-O7 -180°; C5-C6-O7-H20 -73°; C2-N4-C8-C9 -3° | 0.119

CC(C)[C@@H]1CS[C@@H](CCCc2ccncc2)N1:

- 1: C1-C2-C4-C5 168°; S6-C7-C8-C9 -60°; C7-C8-C9-C10 -179°; C8-C9-C10-C11 -60°; C9-C10-C11-C12 111° | 0.000
- 2: C1-C2-C4-C5 167°; S6-C7-C8-C9 -173°; C7-C8-C9-C10 -175°; C8-C9-C10-C11 66°; C9-C10-C11-C12 72° | 0.009
- 3: C1-C2-C4-C5 168°; S6-C7-C8-C9 180°; C7-C8-C9-C10 58°; C8-C9-C10-C11 57°; C9-C10-C11-C12 66° | 0.013
- 4: C1-C2-C4-C5 168°; S6-C7-C8-C9 -174°; C7-C8-C9-C10 -179°; C8-C9-C10-C11 -63°; C9-C10-C11-C12 -75° | 0.023
- 5: C1-C2-C4-C5 167°; S6-C7-C8-C9 -174°; C7-C8-C9-C10 -179°; C8-C9-C10-C11 -179°; C9-C10-C11-C12 92° | 0.026

CC(C)[C@@H]1CS[C@H](CCCc2ccncc2)N1:

- 1: C1-C2-C4-C5 -55°; S6-C7-C8-C9 61°; C7-C8-C9-C10 -180°; C8-C9-C10-C11 -63°; C9-C10-C11-C12 106° | 0.000
- 2: C1-C2-C4-C5 -55°; S6-C7-C8-C9 62°; C7-C8-C9-C10 180°; C8-C9-C10-C11 -177°; C9-C10-C11-C12 -88° | 0.006
- 3: C1-C2-C4-C5 -178°; S6-C7-C8-C9 180°; C7-C8-C9-C10 -59°; C8-C9-C10-C11 -57°; C9-C10-C11-C12 -68° | 0.016
- 4: C1-C2-C4-C5 -55°; S6-C7-C8-C9 175°; C7-C8-C9-C10 -178°; C8-C9-C10-C11 -179°; C9-C10-C11-C12 91° | 0.022
- 5: C1-C2-C4-C5 -164°; S6-C7-C8-C9 164°; C7-C8-C9-C10 65°; C8-C9-C10-C11 56°; C9-C10-C11-C12 48° | 0.022

CC#C[C@@H]1CCC=C[C@H]1[N+](=O)[O-]:

- 1: C8-C9-N10-O11 113° | 0.000
- 2: C8-C9-N10-O11 72° | 0.001